# Calculated conformers (gas phase, atoms numbered as in the SMILES, hydrogens last, machine-learned potential, ±0.4 kJ/mol)

## Cc1ccc(NCOCc2cccnc2)cc1N

conformer: shape, relative energy (kJ/mol)
1: C4-C5-N6-C7 164°; C5-N6-C7-O8 -56°; N6-C7-O8-C9 -62°; C7-O8-C9-C10 85°; O8-C9-C10-C11 49°, 0.0
2: C4-C5-N6-C7 144°; C5-N6-C7-O8 -66°; N6-C7-O8-C9 161°; C7-O8-C9-C10 -74°; O8-C9-C10-C11 -48°, 4.4
3: C4-C5-N6-C7 -24°; C5-N6-C7-O8 82°; N6-C7-O8-C9 55°; C7-O8-C9-C10 62°; O8-C9-C10-C11 59°, 6.2
4: C4-C5-N6-C7 23°; C5-N6-C7-O8 -82°; N6-C7-O8-C9 -56°; C7-O8-C9-C10 -62°; O8-C9-C10-C11 -62°, 6.3
5: C4-C5-N6-C7 160°; C5-N6-C7-O8 79°; N6-C7-O8-C9 66°; C7-O8-C9-C10 -154°; O8-C9-C10-C11 59°, 6.5

## CC(=O)CCC(=O)C[C@H](O)CC(=O)O

1: C1-C2-C4-C5 -173°; C2-C4-C5-C6 -62°; C4-C5-C6-O7 -43°; C5-C6-C8-C9 -169°; C6-C8-C9-O10 -58°; hydrogen bond O10-H···O7 1.95 Å; hydrogen bond O14-H···O10 1.79 Å, 0.0
2: C1-C2-C4-C5 177°; C2-C4-C5-C6 -61°; C4-C5-C6-O7 -34°; C5-C6-C8-C9 -175°; C6-C8-C9-O10 -170°; hydrogen bond O10-H···O13 2.09 Å, 0.4
3: C1-C2-C4-C5 171°; C2-C4-C5-C6 -62°; C4-C5-C6-O7 -24°; C5-C6-C8-C9 -68°; C6-C8-C9-O10 -60°; hydrogen bond O10-H···O3 1.97 Å, 1.4
4: C1-C2-C4-C5 -153°; C2-C4-C5-C6 67°; C4-C5-C6-O7 1°; C5-C6-C8-C9 -102°; C6-C8-C9-O10 55°; hydrogen bond O10-H···O13 2.02 Å, 2.6
5: C1-C2-C4-C5 -167°; C2-C4-C5-C6 64°; C4-C5-C6-O7 20°; C5-C6-C8-C9 -176°; C6-C8-C9-O10 -169°; hydrogen bond O10-H···O13 2.11 Å, 5.9

## COCCOC(=O)OC[SiH3]

1: C1-O2-C3-C4 77°; O2-C3-C4-O5 62°; C3-C4-O5-C6 -95°; C4-O5-C6-O7 -12°; O5-C6-O8-C9 -179°, 0.0
2: C1-O2-C3-C4 -178°; O2-C3-C4-O5 -176°; C3-C4-O5-C6 -83°; C4-O5-C6-O7 0°; O5-C6-O8-C9 -179°, 0.4
3: C1-O2-C3-C4 177°; O2-C3-C4-O5 -72°; C3-C4-O5-C6 179°; C4-O5-C6-O7 0°; O5-C6-O8-C9 179°, 1.7
4: C1-O2-C3-C4 -178°; O2-C3-C4-O5 -175°; C3-C4-O5-C6 -85°; C4-O5-C6-O7 0°; O5-C6-O8-C9 -179°, 2.0
5: C1-O2-C3-C4 -176°; O2-C3-C4-O5 -174°; C3-C4-O5-C6 -83°; C4-O5-C6-O7 1°; O5-C6-O8-C9 179°, 2.3

## CS(=O)(=O)c1ccc2ccc(CN)nc2c1

1: C1-S2-C5-C6 85°; C10-C11-C12-N13 170°; C11-C12-N13-H26 51°, 0.0
2: C1-S2-C5-C6 -88°; C10-C11-C12-N13 175°; C11-C12-N13-H26 53°, 0.0
3: C1-S2-C5-C6 -88°; C10-C11-C12-N13 -41°; C11-C12-N13-H26 -73°, 0.3
4: C1-S2-C5-C6 84°; C10-C11-C12-N13 -41°; C11-C12-N13-H26 -73°, 0.5

## CS[C@](N)(CNc1nnn[nH]1)c1nnns1

1: C1-S2-C3-N4 -176°; S2-C3-N4-H20 48°; S2-C3-C5-N6 173°; C3-C5-N6-C7 -84°; C5-N6-C7-N8 -11°; hydrogen bond N6-H···N13 2.25 Å, 0.0
2: C1-S2-C3-N4 -64°; S2-C3-N4-H20 86°; S2-C3-C5-N6 -180°; C3-C5-N6-C7 174°; C5-N6-C7-N8 -12°, 2.9
3: C1-S2-C3-N4 -66°; S2-C3-N4-H20 82°; S2-C3-C5-N6 -59°; C3-C5-N6-C7 -162°; C5-N6-C7-N8 12°, 8.2
4: C1-S2-C3-N4 -74°; S2-C3-N4-H20 147°; S2-C3-C5-N6 176°; C3-C5-N6-C7 -102°; C5-N6-C7-N8 -141°; hydrogen bond N11-H···N4 2.17 Å, 9.2
5: C1-S2-C3-N4 58°; S2-C3-N4-H20 162°; S2-C3-C5-N6 174°; C3-C5-N6-C7 -103°; C5-N6-C7-N8 -141°; hydrogen bond N11-H···N4 2.21 Å, 9.8